## Calculated dissociation curves of COC[C@@H](F)Cl and c1cnc[nH]1, O···H (isolated molecules, molecules kept rigid in the shapes that they have in contact, zero with the same shapes far apart, ±0.1 kcal/mol)

distance (Å): energy (kcal/mol)
- 1.53: -1.3
- 1.73: -5.0
- 1.93: -5.7
- 2.13: -5.3
- 2.33: -4.6
- 2.63: -3.4
- 2.93: -2.4
- 3.43: -1.4
- 3.93: -0.9
- 4.93: -0.3
- 5.93: -0.2
- 7.93: 0.0